# Computed tautomeric equilibria (gas phase, 298.15 K, ±0.6 kcal/mol)

| tautomer A | tautomer B | ΔH (A to B) (kcal/mol) | ΔG (A to B) (kcal/mol) |
| --- | --- | --- | --- |
| O=C(CO)N=Cc1ccc([N+](=O)[O-])cc1 | O=CC(O)N=Cc1ccc([N+](=O)[O-])cc1 | 6.8 | 7.3 |
| O=C(CO)N=Cc1ccc([N+](=O)[O-])cc1 | O=[N+]([O-])c1ccc(C=NC(O)=CO)cc1 | 9.2 | 9.1 |
| O=C(COC(F)(F)F)N=CB(O)O | OB(O)C=NC(O)=COC(F)(F)F | 8.7 | 8.7 |
| O=C(COC(F)(F)F)N=CCc1ccccc1 | OC(=COC(F)(F)F)N=CCc1ccccc1 | 11.2 | 11.2 |
| O=C(COc1ccccc1)N=CF | OC(=COc1ccccc1)N=CF | 9.7 | 9.7 |
| O=C(C[SiH3])N=COC(F)(F)F | OC(=C[SiH3])N=COC(F)(F)F | 12.1 | 12.5 |
| O=C(O)C=NC(=O)CCO | O=C(O)C=NC(O)=CCO | 8.7 | 9.2 |
| O=C(O)CC(=O)N=CF | O=C(C=C(O)O)N=CF | 6.5 | 7.7 |
| O=C(O)CC(=O)N=CF | O=C(O)C=C(O)N=CF | 1.2 | 2.5 |
| O=C(O)CC(=O)N=COc1ccccc1 | O=C(C=C(O)O)N=COc1ccccc1 | 6.1 | 7.3 |
| O=C(O)CC(=O)N=COc1ccccc1 | O=C(O)C=C(O)N=COc1ccccc1 | 0.9 | 2.1 |